Computed positions (Å) and forces (eV/Å, ±0.009), distorted molecules. Atoms in the order of the SMILES, hydrogens last

**C#CCC(=O)/C=C/[C@@H](O)C#N**

Energy above the relaxed shape: 0.30 eV

18
positions, forces
C 1.41 -1.13 2.99 -0.23 -0.67 0.44
C 1.73 -0.29 2.17 -0.24 -0.99 1.18
C 2.09 0.75 1.24 1.63 1.43 0.35
C 0.88 1.28 0.53 -0.93 0.74 -1.22
O 0.66 2.48 0.41 0.26 -1.20 0.29
C -0.01 0.25 -0.14 0.71 0.34 0.40
C -1.07 0.62 -0.85 0.77 -1.39 0.91
C -2.00 -0.33 -1.53 -0.70 1.32 -0.93
O -2.14 0.09 -2.90 -1.04 -0.26 0.57
C -1.58 -1.72 -1.46 -0.35 0.66 0.35
N -1.20 -2.80 -1.32 0.27 -0.83 -0.03
H 1.12 -1.93 3.71 0.48 1.34 -1.20
H 2.55 1.66 1.78 -0.57 -1.45 -0.72
H 2.86 0.37 0.52 -0.82 0.40 0.50
H 0.30 -0.79 -0.01 -0.15 0.02 -0.10
H -1.32 1.64 -0.86 -0.44 1.24 -0.31
H -3.00 -0.14 -1.11 0.44 -0.65 -0.14
H -1.29 0.08 -3.32 0.91 -0.05 -0.33

**C#CC/C(O)=C/C1CCC1**

Energy above the relaxed shape: 10.10 eV

22
positions, forces
C 2.65 0.74 3.90 -22.74 2.54 -13.51
C 1.33 0.89 3.24 15.35 -1.34 8.20
C 0.20 1.07 2.53 -6.04 -0.51 -3.88
C 0.10 0.09 1.25 5.93 -3.66 10.55
O 0.90 -1.28 1.38 -10.26 1.47 -10.62
C -0.28 0.32 0.12 -2.97 4.99 -6.73
C -0.17 -0.52 -0.97 -4.61 2.45 -4.09
C 0.19 0.17 -2.42 3.22 -7.90 3.21
C -0.94 -0.66 -3.03 -0.07 0.38 -1.09
C -1.93 -0.67 -1.62 11.81 2.82 -3.67
H 3.38 0.67 4.38 11.30 -1.29 7.59
H -0.02 2.11 2.06 0.60 -1.35 1.00
H -0.70 0.80 3.20 1.17 0.53 -0.96
H 1.38 -1.19 2.02 8.13 1.65 10.88
H -0.67 1.32 -0.17 0.06 -0.61 0.80
H 0.09 -1.49 -0.76 1.13 -2.19 -0.15
H -0.08 1.12 -2.52 -0.21 4.03 0.23
H 1.39 -0.18 -2.50 -3.21 1.57 -0.82
H -0.57 -1.62 -3.45 -0.55 0.14 1.03
H -1.22 -0.13 -3.96 -0.94 -0.22 0.40
H -2.50 0.10 -1.68 -3.25 4.80 0.41
H -2.29 -1.52 -1.57 -3.86 -8.30 1.21

**C=C/C=C\C=C\C(C)(C)C**

Energy above the relaxed shape: 6.10 eV

26
positions, forces
C -3.62 1.14 3.08 -2.81 -4.84 5.48
C -2.75 0.77 2.24 3.50 -5.02 0.38
C -1.99 -0.44 2.26 0.74 -5.50 1.67
C -1.05 -1.15 1.51 -1.93 5.88 -0.90
C -0.51 -0.36 0.45 5.15 -1.26 -3.11
C 0.65 -0.65 -0.32 -3.09 -7.33 7.64
C 1.42 -0.08 -1.29 1.95 1.33 -6.00
C 2.93 -0.08 -1.08 -4.30 -1.79 10.54
C 0.83 1.25 -1.65 2.66 2.61 2.86
C 1.33 -0.92 -2.61 -4.20 -5.69 3.63
H -4.14 1.91 2.78 -3.02 4.49 -0.57
H -4.11 0.36 3.88 1.50 2.25 -1.83
H -2.46 1.30 1.50 1.26 4.24 -4.74
H -2.27 -1.20 3.00 -0.61 0.88 0.62
H -0.64 -2.07 1.73 0.35 -1.72 0.57
H -0.67 0.65 0.28 -1.77 1.86 0.23
H 1.09 -1.88 0.16 -0.95 3.33 -1.85
H 2.94 0.65 -0.06 0.55 -1.45 -2.18
H 3.48 0.41 -1.68 3.91 2.85 -4.96
H 3.30 -1.04 -0.56 -0.35 1.27 -1.60
H 1.00 2.04 -0.76 -0.91 -1.72 -1.79
H -0.13 1.13 -1.99 -2.80 -0.13 -0.03
H 1.29 1.72 -2.47 1.17 0.37 -1.00
H 1.80 -0.55 -3.41 2.52 1.35 -2.80
H 0.29 -1.25 -3.00 0.87 1.43 0.81
H 1.57 -2.04 -2.27 0.59 2.32 -1.07

**O=[N+]([O-])c1cc(C2CCC2)n[nH]1**

Energy above the relaxed shape: 1.49 eV

21
positions, forces
O 2.79 2.95 -2.45 0.88 -0.47 -1.63
N 2.31 2.75 -1.36 -1.88 -1.40 -1.00
O 2.33 3.51 -0.46 0.42 2.07 3.06
C 1.47 1.58 -1.17 1.46 -2.27 -4.26
C 0.81 1.11 -0.13 -2.60 -3.40 -0.53
C 0.16 -0.18 -0.65 1.83 1.28 -0.76
C -0.70 -1.14 0.09 0.46 3.24 2.10
C -2.01 -0.59 0.81 0.73 0.53 -2.04
C -1.78 -1.52 1.92 1.36 -4.67 -0.96
C -0.24 -1.66 1.50 -2.74 3.21 -0.99
N 0.54 -0.44 -1.95 0.76 2.72 2.45
N 1.39 0.63 -2.25 -1.73 0.27 4.12
H 0.64 1.52 0.82 -0.01 0.54 1.03
H -0.93 -1.86 -0.58 -0.81 -2.61 -1.75
H -1.87 0.44 1.07 0.18 0.51 0.32
H -2.90 -0.66 0.23 -0.62 -0.16 -0.20
H -2.20 -2.59 1.72 0.22 2.00 0.39
H -1.98 -1.24 2.89 -0.50 0.59 2.03
H 0.31 -0.88 1.98 0.56 0.43 0.35
H 0.29 -2.53 1.46 1.24 -2.81 0.39
H 1.71 0.75 -3.15 0.79 0.40 -2.12